Conformers, computed (isolated molecules, atoms numbered as in the SMILES, hydrogens last, machine-learned potential, ±0.4 kJ/mol)

**O=C(/C=C(/O)C(=O)O)CB(O)O**

conformer: shape, relative energy (kJ/mol)
1: O1-C2-C3-C4 -43°; C3-C4-O5-H14 -178°; C3-C4-C6-O7 171°; C4-C6-O8-H15 -179°; O1-C2-C9-B10 41°; hydrogen bond O5-H···O7 2.01 Å; hydrogen bond O12-H···O1 1.92 Å, 0.00
2: O1-C2-C3-C4 40°; C3-C4-O5-H14 176°; C3-C4-C6-O7 -167°; C4-C6-O8-H15 -180°; O1-C2-C9-B10 35°; hydrogen bond O5-H···O7 2.03 Å; hydrogen bond O12-H···O1 1.91 Å, 0.85
3: O1-C2-C3-C4 -43°; C3-C4-O5-H14 -176°; C3-C4-C6-O7 167°; C4-C6-O8-H15 180°; O1-C2-C9-B10 87°; hydrogen bond O5-H···O7 2.04 Å, 7.45
4: O1-C2-C3-C4 -51°; C3-C4-O5-H14 -178°; C3-C4-C6-O7 172°; C4-C6-O8-H15 -179°; O1-C2-C9-B10 52°; hydrogen bond O5-H···O7 2.02 Å; hydrogen bond O12-H···O1 1.97 Å, 11.63

19
O=C(/C=C(/O)C(=O)O)CB(O)O conformer 1, 0.00 kJ/mol
O -0.4720 1.4027 -0.6314
C -0.4337 0.6731 0.3462
C 0.7924 0.5218 1.1606
C 2.0514 0.3876 0.7174
O 3.0769 0.3736 1.5901
C 2.5228 0.1729 -0.6868
O 3.7029 0.2426 -0.9408
O 1.5909 -0.1632 -1.5686
C -1.6564 -0.0653 0.8190
B -2.5199 -0.6734 -0.3679
O -3.2957 -1.7566 -0.0925
O -2.5209 -0.1311 -1.6081
H 0.6582 0.5385 2.2353
H 3.8865 0.3035 1.0629
H 2.0371 -0.2793 -2.4176
H -1.4125 -0.8135 1.5702
H -2.2986 0.6762 1.3092
H -3.8054 -2.0255 -0.8603
H -1.9042 0.6155 -1.6370

19
O=C(/C=C(/O)C(=O)O)CB(O)O conformer 2, 0.85 kJ/mol
O 0.1665 -1.3095 0.3443
C 0.1766 -0.2244 -0.2145
C -1.0665 0.5463 -0.4384
C -2.0960 0.6883 0.4099
O -3.2219 1.3102 0.0105
C -2.1738 0.2791 1.8472
O -3.2434 0.2613 2.4108
O -1.0141 0.0331 2.4419
C 1.4496 0.3701 -0.7542
B 2.4736 -0.6903 -1.3445
O 3.3885 -0.2469 -2.2493
O 2.4718 -1.9873 -0.9589
H -1.1731 1.0156 -1.4085
H -3.8474 1.2500 0.7470
H -1.2135 -0.2177 3.3533
H 1.2494 1.1822 -1.4509
H 1.9444 0.8338 0.1080
H 3.9784 -0.9532 -2.5232
H 1.7510 -2.1407 -0.3305

19
O=C(/C=C(/O)C(=O)O)CB(O)O conformer 3, 7.45 kJ/mol
O -1.4031 0.9322 1.1378
C -0.3521 0.3234 1.1771
C 0.9104 0.9101 0.6531
C 1.0629 1.5916 -0.4915
O 2.2463 2.1686 -0.7853
C 0.0670 1.7937 -1.5872
O 0.2691 2.6145 -2.4489
O -0.9881 0.9756 -1.5921
C -0.2607 -1.0694 1.7182
B -0.5537 -2.1572 0.5955
O -0.2881 -3.4533 0.9070
O -1.0596 -1.8706 -0.6327
H 1.7943 0.8001 1.2695
H 2.1240 2.6559 -1.6121
H -1.5345 1.2343 -2.3462
H 0.7184 -1.2732 2.1521
H -1.0153 -1.1940 2.4965
H -0.5169 -4.0447 0.1865
H -1.2203 -0.9374 -0.7974

19
O=C(/C=C(/O)C(=O)O)CB(O)O conformer 4, 11.63 kJ/mol
O -1.3169 -1.2211 -0.2450
C -0.7466 -0.4781 0.5340
C -1.0056 0.9823 0.5491
C -0.9727 1.8082 -0.5056
O -1.3341 3.0995 -0.3775
C -0.4941 1.4994 -1.8879
O -0.6529 2.3032 -2.7765
O 0.1570 0.3507 -2.0262
C 0.2308 -1.0148 1.5416
B 1.3455 -1.9307 0.8460
O 2.6082 -2.0306 1.3458
O 1.0548 -2.6684 -0.2445
H -1.2633 1.4170 1.5073
H -1.2572 3.4947 -1.2585
H 0.4202 0.2813 -2.9532
H -0.3246 -1.6842 2.2070
H 0.6527 -0.2171 2.1513
H 2.7581 -1.4779 2.1109
H 0.1408 -2.5132 -0.5184

**O=C(/C=C(\O)C(=O)O)CB(O)O**

1: O1-C2-C3-C4 0°; C3-C4-O5-H14 0°; C3-C4-C6-O7 1°; C4-C6-O8-H15 -180°; O1-C2-C9-B10 -45°; hydrogen bond O5-H···O1 1.68 Å; hydrogen bond O12-H···O1 1.96 Å, 0.00
2: O1-C2-C3-C4 0°; C3-C4-O5-H14 0°; C3-C4-C6-O7 0°; C4-C6-O8-H15 -180°; O1-C2-C9-B10 50°; hydrogen bond O5-H···O1 1.68 Å; hydrogen bond O12-H···O1 1.98 Å, 12.21
3: O1-C2-C3-C4 0°; C3-C4-O5-H14 0°; C3-C4-C6-O7 179°; C4-C6-O8-H15 180°; O1-C2-C9-B10 50°; hydrogen bond O5-H···O1 1.68 Å; hydrogen bond O11-H···O1 1.99 Å, 15.47
4: O1-C2-C3-C4 -161°; C3-C4-O5-H14 179°; C3-C4-C6-O7 -180°; C4-C6-O8-H15 180°; O1-C2-C9-B10 66°; hydrogen bond O5-H···O7 2.01 Å; hydrogen bond O11-H···O1 2.11 Å, 31.83

19
O=C(/C=C(\O)C(=O)O)CB(O)O conformer 1, 0.00 kJ/mol
O 0.8609 -0.8917 0.9834
C -0.1506 -0.3694 0.4782
C -0.0882 0.9688 -0.0721
C 1.0753 1.6663 -0.0420
O 2.2108 1.2235 0.4654
C 1.1172 3.0514 -0.6187
O 0.1558 3.5974 -1.0911
O 2.3345 3.5961 -0.5456
C -1.4385 -1.1281 0.4361
B -1.2746 -2.6416 -0.0245
O -2.3421 -3.2326 -0.6225
O -0.1374 -3.3437 0.1912
H -0.9565 1.4316 -0.5100
H 2.0104 0.3133 0.7986
H 2.2598 4.4760 -0.9368
H -2.1942 -0.6048 -0.1445
H -1.8043 -1.1741 1.4685
H -2.1658 -4.1534 -0.8289
H 0.5274 -2.7849 0.6154

19
O=C(/C=C(\O)C(=O)O)CB(O)O conformer 2, 12.21 kJ/mol
O -1.5138 0.7164 0.0417
C -0.6678 -0.1956 0.0302
C 0.6386 0.0026 0.6225
C 0.9543 1.1912 1.1960
O 0.1483 2.2333 1.2714
C 2.3157 1.3761 1.8011
O 3.1564 0.5163 1.8044
O 2.4765 2.5925 2.3273
C -0.9971 -1.5034 -0.6166
B -1.5948 -1.3404 -2.0935
O -1.4192 -2.2981 -3.0439
O -2.3302 -0.2632 -2.4345
H 1.3776 -0.7809 0.6213
H -0.6921 1.9477 0.8336
H 3.3730 2.6170 2.6856
H -1.8053 -1.9496 -0.0265
H -0.1492 -2.1850 -0.5706
H -0.8755 -3.0293 -2.7552
H -2.3956 0.3525 -1.6943

19
O=C(/C=C(\O)C(=O)O)CB(O)O conformer 3, 15.47 kJ/mol
O -1.1103 -1.3563 -0.1066
C -0.6777 -0.1935 -0.0313
C 0.5723 0.1750 -0.6670
C 1.2864 -0.7505 -1.3592
O 0.9339 -2.0105 -1.5122
C 2.5845 -0.4257 -2.0401
O 3.2395 -1.2257 -2.6437
O 2.9230 0.8683 -1.8917
C -1.4474 0.8355 0.7348
B -1.8594 0.3465 2.2032
O -2.1202 -0.9506 2.4601
O -2.0033 1.2243 3.2330
H 0.9411 1.1836 -0.5995
H 0.0765 -2.1076 -1.0300
H 3.7624 0.9795 -2.3551
H -2.3945 0.9773 0.2028
H -0.9283 1.7928 0.7322
H -1.9848 -1.4895 1.6712
H -1.7938 2.1269 2.9991

19
O=C(/C=C(\O)C(=O)O)CB(O)O conformer 4, 31.83 kJ/mol
O -0.7747 -0.1172 -2.4111
C -0.6995 0.0167 -1.1973
C 0.2341 1.0301 -0.6655
C 0.7304 1.1109 0.5803
O 0.4413 0.2739 1.5923
C 1.7082 2.1610 0.9872
O 2.1348 2.1960 2.1176
O 2.0465 3.0211 0.0299
C -1.5076 -0.8573 -0.2896
B -1.0084 -2.3734 -0.4070
O -0.6817 -2.8923 -1.6110
O -0.9249 -3.2007 0.6687
H 0.5981 1.7429 -1.3893
H 0.9615 0.5831 2.3506
H 2.6762 3.6413 0.4189
H -2.5243 -0.8563 -0.6913
H -1.5292 -0.4931 0.7319
H -0.7555 -2.2294 -2.3072
H -1.1255 -2.7574 1.4919

**CC(=O)[C@@H]1O[C@@H](F)[C@@H]([C@@H](NN)NO)[C@H]1CCS**

1: C1-C2-C4-O5 18°; C6-C8-C9-N10 178°; C8-C9-N10-N11 176°; C9-N10-N11-H26 -95°; C8-C9-N12-O13 -76°, 0.00
2: C1-C2-C4-O5 -17°; C6-C8-C9-N10 -171°; C8-C9-N10-N11 180°; C9-N10-N11-H26 -26°; C8-C9-N12-O13 -46°, 0.69
3: C1-C2-C4-O5 -154°; C6-C8-C9-N10 178°; C8-C9-N10-N11 -155°; C9-N10-N11-H26 159°; C8-C9-N12-O13 -173°, 12.81
4: C1-C2-C4-O5 -149°; C6-C8-C9-N10 166°; C8-C9-N10-N11 68°; C9-N10-N11-H26 41°; C8-C9-N12-O13 -174°, 16.24
5: C1-C2-C4-O5 21°; C6-C8-C9-N10 -176°; C8-C9-N10-N11 44°; C9-N10-N11-H26 -152°; C8-C9-N12-O13 -46°, 18.25